Conformers, calculated (gas phase, atoms numbered as in the SMILES, hydrogens last, ±0.4 kJ/mol):

**COC(=O)CC[C@@H]1CC[C@@H]2CCC[C@H](O)N[C@@]2(Cl)O1**

conformer: shape | relative energy (kJ/mol)
1: C1-O2-C3-O4 1°; O2-C3-C5-C6 -168°; C3-C5-C6-C7 66°; C5-C6-C7-C8 178°; C13-C14-O15-H40 -66° | 0.00
2: C1-O2-C3-O4 2°; O2-C3-C5-C6 131°; C3-C5-C6-C7 -81°; C5-C6-C7-C8 167°; C13-C14-O15-H40 -65° | 3.31
3: C1-O2-C3-O4 0°; O2-C3-C5-C6 -174°; C3-C5-C6-C7 176°; C5-C6-C7-C8 60°; C13-C14-O15-H40 -66° | 4.57
4: C1-O2-C3-O4 0°; O2-C3-C5-C6 57°; C3-C5-C6-C7 59°; C5-C6-C7-C8 -179°; C13-C14-O15-H40 -66° | 6.35
5: C1-O2-C3-O4 0°; O2-C3-C5-C6 97°; C3-C5-C6-C7 67°; C5-C6-C7-C8 -178°; C13-C14-O15-H40 -66° | 6.58

**COC(=O)CC[C@@H]1CC[C@H]2CCC[C@@H](O)N[C@@]2(Cl)O1**

1: C1-O2-C3-O4 1°; O2-C3-C5-C6 -168°; C3-C5-C6-C7 69°; C5-C6-C7-C8 -180°; C13-C14-O15-H40 -59°; C6 on C7 equatorial; C11 on C10 equatorial; N16 on C17 axial; Cl18 on C17 equatorial | 0.00
2: C1-O2-C3-O4 -1°; O2-C3-C5-C6 171°; C3-C5-C6-C7 -178°; C5-C6-C7-C8 -65°; C13-C14-O15-H40 75°; C6 on C7 equatorial; C11 on C10 equatorial; N16 on C17 axial; Cl18 on C17 equatorial | 1.68
3: C1-O2-C3-O4 -1°; O2-C3-C5-C6 173°; C3-C5-C6-C7 175°; C5-C6-C7-C8 64°; C13-C14-O15-H40 -59°; C6 on C7 equatorial; C11 on C10 equatorial; N16 on C17 axial; Cl18 on C17 equatorial | 5.61
4: C1-O2-C3-O4 1°; O2-C3-C5-C6 -173°; C3-C5-C6-C7 66°; C5-C6-C7-C8 176°; C13-C14-O15-H40 167° | 6.08
5: C1-O2-C3-O4 5°; O2-C3-C5-C6 71°; C3-C5-C6-C7 53°; C5-C6-C7-C8 52°; C13-C14-O15-H40 73° | 10.87

**COC(=O)CCC[C@@H]1CCCO[C@@H]1Br**

1: C1-O2-C3-O4 0°; O2-C3-C5-C6 -56°; C3-C5-C6-C7 -61°; C5-C6-C7-C8 172°; C6-C7-C8-C9 179°; C7 on C8 equatorial; Br14 on C13 axial | 0.00
2: C1-O2-C3-O4 0°; O2-C3-C5-C6 107°; C3-C5-C6-C7 -58°; C5-C6-C7-C8 -58°; C6-C7-C8-C9 -65°; C7 on C8 equatorial; Br14 on C13 axial | 1.90
3: C1-O2-C3-O4 1°; O2-C3-C5-C6 80°; C3-C5-C6-C7 177°; C5-C6-C7-C8 58°; C6-C7-C8-C9 177°; C7 on C8 equatorial; Br14 on C13 axial | 2.25
4: C1-O2-C3-O4 1°; O2-C3-C5-C6 61°; C3-C5-C6-C7 82°; C5-C6-C7-C8 -59°; C6-C7-C8-C9 -62°; C7 on C8 equatorial; Br14 on C13 axial | 3.23
5: C1-O2-C3-O4 0°; O2-C3-C5-C6 173°; C3-C5-C6-C7 -175°; C5-C6-C7-C8 -61°; C6-C7-C8-C9 -63°; C7 on C8 equatorial; Br14 on C13 axial | 3.33

**COC(=O)CCC[C@@H]1CCCO[C@H]1Br**

1: C1-O2-C3-O4 2°; O2-C3-C5-C6 -44°; C3-C5-C6-C7 -75°; C5-C6-C7-C8 67°; C6-C7-C8-C9 -172°; C7 on C8 axial; Br14 on C13 axial | 0.00
2: C1-O2-C3-O4 -1°; O2-C3-C5-C6 -55°; C3-C5-C6-C7 -58°; C5-C6-C7-C8 -177°; C6-C7-C8-C9 -58°; C7 on C8 axial; Br14 on C13 axial | 1.72
3: C1-O2-C3-O4 0°; O2-C3-C5-C6 54°; C3-C5-C6-C7 60°; C5-C6-C7-C8 -172°; C6-C7-C8-C9 -60°; C7 on C8 axial; Br14 on C13 axial | 2.90
4: C1-O2-C3-O4 1°; O2-C3-C5-C6 59°; C3-C5-C6-C7 79°; C5-C6-C7-C8 -63°; C6-C7-C8-C9 -59°; C7 on C8 axial; Br14 on C13 axial | 5.13
5: C1-O2-C3-O4 1°; O2-C3-C5-C6 81°; C3-C5-C6-C7 174°; C5-C6-C7-C8 55°; C6-C7-C8-C9 -180°; C7 on C8 axial; Br14 on C13 axial | 5.24

**COC(=O)CCOCc1ccc(C)c(Br)c1**

1: C1-O2-C3-O4 1°; O2-C3-C5-C6 -152°; C3-C5-C6-O7 67°; C5-C6-O7-C8 179°; C6-O7-C8-C9 68° | 0.00
2: C1-O2-C3-O4 0°; O2-C3-C5-C6 -142°; C3-C5-C6-O7 68°; C5-C6-O7-C8 -173°; C6-O7-C8-C9 -69° | 2.32
3: C1-O2-C3-O4 0°; O2-C3-C5-C6 143°; C3-C5-C6-O7 -68°; C5-C6-O7-C8 173°; C6-O7-C8-C9 68° | 2.46
4: C1-O2-C3-O4 0°; O2-C3-C5-C6 -178°; C3-C5-C6-O7 -178°; C5-C6-O7-C8 180°; C6-O7-C8-C9 69° | 4.40
5: C1-O2-C3-O4 -1°; O2-C3-C5-C6 -144°; C3-C5-C6-O7 69°; C5-C6-O7-C8 -172°; C6-O7-C8-C9 -176° | 4.68

**COC(=O)CCOc1cc(B(O)O)[nH]n1**

1: C1-O2-C3-O4 2°; O2-C3-C5-C6 56°; C3-C5-C6-O7 55°; C5-C6-O7-C8 77°; C6-O7-C8-C9 -174° | 0.00
2: C1-O2-C3-O4 0°; O2-C3-C5-C6 73°; C3-C5-C6-O7 -175°; C5-C6-O7-C8 -78°; C6-O7-C8-C9 179° | 3.96
3: C1-O2-C3-O4 2°; O2-C3-C5-C6 54°; C3-C5-C6-O7 56°; C5-C6-O7-C8 78°; C6-O7-C8-C9 -176° | 12.41
4: C1-O2-C3-O4 1°; O2-C3-C5-C6 54°; C3-C5-C6-O7 56°; C5-C6-O7-C8 78°; C6-O7-C8-C9 -179° | 19.43
5: C1-O2-C3-O4 2°; O2-C3-C5-C6 44°; C3-C5-C6-O7 60°; C5-C6-O7-C8 -177°; C6-O7-C8-C9 -2° | 21.25